Enthalpies of homolysis, computed (isolated molecules, 298.15 K, some bonds left out, ±0.6 kcal/mol)

**CN(C)c1cc([N+](=O)[O-])cc(Br)n1**

bond: radicals formed; enthalpy of homolysis (kcal/mol)
- C-H: CN(C)c1cc([N+](=O)[O-])[c]c(Br)n1 + [H]; 118.4
- C-H: CN(C)c1[c]c([N+](=O)[O-])cc(Br)n1 + [H]; 114.9
- C-N: C[N]C + O=[N+]([O-])c1c[c]nc(Br)c1; 100.8
- C-H: [CH2]N(C)c1cc([N+](=O)[O-])cc(Br)n1 + [H]; 91.1
- C-Br: CN(C)c1cc([N+](=O)[O-])c[c]n1 + [Br]; 77.4
- C-N: [CH3] + C[N]c1cc([N+](=O)[O-])cc(Br)n1; 76.8
- C-N: CN(C)c1c[c]cc(Br)n1 + O=[N+][O-]; 70.7

**CN(C)c1cc([N+](=O)[O-])nc(S(C)(=O)=O)c1**

- C-H: CN(C)c1[c]c(S(C)(=O)=O)nc([N+](=O)[O-])c1 + [H]; 115.4
- C-H: CN(C)c1[c]c([N+](=O)[O-])nc(S(C)(=O)=O)c1 + [H]; 114.8
- C-H: [CH2]S(=O)(=O)c1cc(N(C)C)cc([N+](=O)[O-])n1 + [H]; 104.8
- C-N: C[N]C + CS(=O)(=O)c1c[c]cc([N+](=O)[O-])n1; 102.6
- C-H: [CH2]N(C)c1cc([N+](=O)[O-])nc(S(C)(=O)=O)c1 + [H]; 91.8
- C-N: [CH3] + C[N]c1cc([N+](=O)[O-])nc(S(C)(=O)=O)c1; 79.3
- C-S: CN(C)c1c[c]nc([N+](=O)[O-])c1 + C[S](=O)=O; 78.2
- C-S: CN(C)c1cc([N+](=O)[O-])nc([S](=O)=O)c1 + [CH3]; 74.3
- C-N: CN(C)c1c[c]nc(S(C)(=O)=O)c1 + O=[N+][O-]; 67.5

**COC(=O)c1cc(C(C)(C)C)cc(Br)n1**

- C-H: COC(=O)c1[c]c(C(C)(C)C)cc(Br)n1 + [H]; 114.5
- C-H: COC(=O)c1cc(C(C)(C)C)[c]c(Br)n1 + [H]; 113.4
- C-H: [CH2]C(C)(C)c1cc(Br)nc(C(=O)OC)c1 + [H]; 102.5
- C-C: CO[C]=O + CC(C)(C)c1c[c]nc(Br)c1; 101.3
- C-O: C[O] + CC(C)(C)c1cc(Br)nc([C]=O)c1; 101.0
- C-C: COC(=O)c1c[c]cc(Br)n1 + C[C](C)C; 100.5
- C-H: [CH2]OC(=O)c1cc(C(C)(C)C)cc(Br)n1 + [H]; 99.2
- C-O: [CH3] + CC(C)(C)c1cc(Br)nc(C([O])=O)c1; 88.0
- C-Br: COC(=O)c1cc(C(C)(C)C)c[c]n1 + [Br]; 77.7
- C-C: COC(=O)c1cc([C](C)C)cc(Br)n1 + [CH3]; 76.3

**COC(=O)c1cc(C(N)=O)cc(C#N)n1**

- C-C: COC(=O)c1cc(C(N)=O)c[c]n1 + [C]#N; 125.3
- C-H: COC(=O)c1cc(C(N)=O)[c]c(C#N)n1 + [H]; 114.0
- C-H: COC(=O)c1[c]c(C(N)=O)cc(C#N)n1 + [H]; 113.7
- N-H: COC(=O)c1cc(C([NH])=O)cc(C#N)n1 + [H]; 112.3
- C-O: C[O] + N#Cc1cc(C(N)=O)cc([C]=O)n1; 102.1
- C-C: CO[C]=O + N#Cc1cc(C(N)=O)c[c]n1; 101.1
- C-N: COC(=O)c1cc([C]=O)cc(C#N)n1 + [NH2]; 101.1
- C-H: [CH2]OC(=O)c1cc(C(N)=O)cc(C#N)n1 + [H]; 99.6
- C-C: COC(=O)c1c[c]cc(C#N)n1 + N[C]=O; 99.6
- C-O: [CH3] + N#Cc1cc(C(N)=O)cc(C([O])=O)n1; 89.8

**COC(=O)c1cc(CN)cc(Br)n1**

- C-H: COC(=O)c1[c]c(CN)cc(Br)n1 + [H]; 115.5
- C-H: COC(=O)c1cc(CN)[c]c(Br)n1 + [H]; 114.9
- C-C: CO[C]=O + NCc1c[c]nc(Br)c1; 101.2
- C-O: C[O] + NCc1cc(Br)nc([C]=O)c1; 100.9
- N-H: COC(=O)c1cc(C[NH])cc(Br)n1 + [H]; 100.2
- C-H: [CH2]OC(=O)c1cc(CN)cc(Br)n1 + [H]; 99.2
- C-C: COC(=O)c1c[c]cc(Br)n1 + [CH2]N; 96.6
- C-O: [CH3] + NCc1cc(Br)nc(C([O])=O)c1; 88.0
- C-H: COC(=O)c1cc([CH]N)cc(Br)n1 + [H]; 78.6
- C-Br: COC(=O)c1cc(CN)c[c]n1 + [Br]; 77.7
- C-N: [CH2]c1cc(Br)nc(C(=O)OC)c1 + [NH2]; 74.9

**COC(=O)c1cc(CO)nc(C2CC2)c1**

- C-H: COC(=O)c1[c]c(C2CC2)nc(CO)c1 + [H]; 115.0
- C-H: COC(=O)c1[c]c(CO)nc(C2CC2)c1 + [H]; 114.9
- C-C: COC(=O)c1c[c]nc(CO)c1 + [CH]1CC1; 112.6
- C-H: COC(=O)c1cc(CO)nc(C2[CH]C2)c1 + [H]; 110.5
- O-H: COC(=O)c1cc(C[O])nc(C2CC2)c1 + [H]; 106.4
- C-C: CO[C]=O + OCc1c[c]cc(C2CC2)n1; 106.0
- C-O: C[O] + O=[C]c1cc(CO)nc(C2CC2)c1; 101.6
- C-H: COC(=O)c1cc(CO)nc([C]2CC2)c1 + [H]; 100.6
- C-C: COC(=O)c1c[c]nc(C2CC2)c1 + [CH2]O; 97.7
- C-O: [CH3] + [O]C(=O)c1cc(CO)nc(C2CC2)c1; 88.7
- C-O: [CH2]c1cc(C(=O)OC)cc(C2CC2)n1 + [OH]; 84.5
- C-H: COC(=O)c1cc([CH]O)nc(C2CC2)c1 + [H]; 79.4